**Bond lengths and angles, calculated (isolated molecules, atoms numbered as in the SMILES, hydrogens last)**

C1C[C@@H]2CCC[C@]23OCC[C@@H]3C1:

| bond | length (Å) |
| --- | --- |
| C1-C2 | 1.529 |
| C2-C3 | 1.514 |
| C3-C4 | 1.526 |
| C4-C5 | 1.550 |
| C5-C6 | 1.549 |
| C6-C7 | 1.528 |
| C7-O8 | 1.436 |
| O8-C9 | 1.430 |
| C9-C10 | 1.540 |
| C10-C11 | 1.529 |
| C11-C12 | 1.535 |
| C12-C1 | 1.526 |
| C7-C3 | 1.521 |
| C11-C7 | 1.521 |
| C1-H13 | 1.091 |
| C1-H14 | 1.095 |
| C2-H15 | 1.092 |
| C2-H16 | 1.092 |
| C3-H17 | 1.098 |
| C4-H18 | 1.089 |
| C4-H19 | 1.090 |
| C5-H20 | 1.088 |
| C5-H21 | 1.089 |
| C6-H22 | 1.089 |
| C6-H23 | 1.092 |
| C9-H24 | 1.090 |
| C9-H25 | 1.092 |
| C10-H26 | 1.089 |
| C10-H27 | 1.089 |
| C11-H28 | 1.091 |
| C12-H29 | 1.092 |
| C12-H30 | 1.093 |

| angle | value (degrees) |
| --- | --- |
| C2-C1-C12 | 111.2 |
| C1-C2-C3 | 108.4 |
| C2-C3-C4 | 120.0 |
| C2-C3-C7 | 112.7 |
| C4-C3-C7 | 102.4 |
| C3-C4-C5 | 103.9 |
| C4-C5-C6 | 106.1 |
| C5-C6-C7 | 103.7 |
| C6-C7-O8 | 109.0 |
| C6-C7-C3 | 102.0 |
| C6-C7-C11 | 118.6 |
| O8-C7-C3 | 109.0 |
| O8-C7-C11 | 102.6 |
| C3-C7-C11 | 115.5 |

C1C[C@@H]2CCC[C@H](Nc3nnn[nH]3)[C@@H]2C1:

| bond | length (Å) |
| --- | --- |
| C1-C2 | 1.542 |
| C2-C3 | 1.528 |
| C3-C4 | 1.527 |
| C4-C5 | 1.524 |
| C5-C6 | 1.524 |
| C6-C7 | 1.521 |
| C7-N8 | 1.467 |
| N8-C9 | 1.364 |
| C9:N10 | 1.317 |
| N10:N11 | 1.366 |
| N11:N12 | 1.279 |
| N12:N13 | 1.359 |
| C7-C14 | 1.528 |
| C14-C15 | 1.539 |
| C15-C1 | 1.548 |
| C14-C3 | 1.535 |
| N13:C9 | 1.345 |
| C1-H16 | 1.088 |
| C1-H17 | 1.089 |
| C2-H18 | 1.090 |
| C2-H19 | 1.091 |
| C3-H20 | 1.093 |
| C4-H21 | 1.091 |
| C4-H22 | 1.095 |
| C5-H23 | 1.090 |
| C5-H24 | 1.094 |
| C6-H25 | 1.090 |
| C6-H26 | 1.095 |
| C7-H27 | 1.092 |
| N8-H28 | 1.008 |
| N13-H29 | 1.003 |
| C14-H30 | 1.093 |
| C15-H31 | 1.092 |
| C15-H32 | 1.090 |

| angle | value (degrees) |
| --- | --- |
| C2-C1-C15 | 105.8 |
| C1-C2-C3 | 104.6 |
| C2-C3-C4 | 112.1 |
| C2-C3-C14 | 101.9 |
| C4-C3-C14 | 111.6 |
| C3-C4-C5 | 111.6 |
| C4-C5-C6 | 110.7 |
| C5-C6-C7 | 110.7 |
| C6-C7-N8 | 108.7 |
| C6-C7-C14 | 112.8 |
| N8-C7-C14 | 112.8 |
| C7-N8-C9 | 117.9 |
| N8-C9-N10 | 126.7 |
| N8-C9-N13 | 124.8 |

C1C[C@@H]2CCC[C@H](Nc3nnn[nH]3)[C@H]2C1:

| bond | length (Å) |
| --- | --- |
| C1-C2 | 1.547 |
| C2-C3 | 1.524 |
| C3-C4 | 1.516 |
| C4-C5 | 1.529 |
| C5-C6 | 1.528 |
| C6-C7 | 1.530 |
| C7-N8 | 1.465 |
| N8-C9 | 1.364 |
| C9:N10 | 1.317 |
| N10:N11 | 1.366 |
| N11:N12 | 1.279 |
| N12:N13 | 1.360 |
| C7-C14 | 1.514 |
| C14-C15 | 1.526 |
| C15-C1 | 1.550 |
| C14-C3 | 1.527 |
| N13:C9 | 1.345 |
| C1-H16 | 1.089 |
| C1-H17 | 1.089 |
| C2-H18 | 1.089 |
| C2-H19 | 1.093 |
| C3-H20 | 1.099 |
| C4-H21 | 1.095 |
| C4-H22 | 1.091 |
| C5-H23 | 1.094 |
| C5-H24 | 1.090 |
| C6-H25 | 1.090 |
| C6-H26 | 1.096 |
| C7-H27 | 1.092 |
| N8-H28 | 1.008 |
| N13-H29 | 1.003 |
| C14-H30 | 1.101 |
| C15-H31 | 1.092 |
| C15-H32 | 1.088 |

| angle | value (degrees) |
| --- | --- |
| C2-C1-C15 | 106.0 |
| C1-C2-C3 | 104.2 |
| C2-C3-C4 | 118.6 |
| C2-C3-C14 | 102.2 |
| C4-C3-C14 | 111.9 |
| C3-C4-C5 | 109.4 |
| C4-C5-C6 | 111.9 |
| C5-C6-C7 | 112.1 |
| C6-C7-N8 | 112.5 |
| C6-C7-C14 | 109.6 |
| N8-C7-C14 | 110.0 |
| C7-N8-C9 | 117.8 |
| N8-C9-N10 | 126.6 |
| N8-C9-N13 | 125.0 |